Bond dissociation enthalpies, calculated (isolated molecules, 298.15 K, ±2 kJ/mol)

**OCCC#CCC1CC1**

bond: radicals formed; bond dissociation enthalpy (kJ/mol)
C-O: [OH] + [CH2]CC#CCC1CC1; 404.0
C-C: [CH2]O + [CH2]C#CCC1CC1; 321.0
C-C: [CH2]CO + [C]#CCC1CC1; 527.7
C-C: [C]#CCCO + [CH2]C1CC1; 509.8
C-C: [CH2]C#CCCO + [CH]1CC1; 367.3
O-H: [O]CCC#CCC1CC1 + [H]; 444.3
C-H: O[CH]CC#CCC1CC1 + [H]; 400.7
C-H: OC[CH]C#CCC1CC1 + [H]; 380.6
C-H: OCCC#C[CH]C1CC1 + [H]; 361.3
C-H: OCCC#CC[C]1CC1 + [H]; 448.1
C-H: OCCC#CCC1[CH]C1 + [H]; 454.9

**OCCC#CCCc1ccccc1**

C-O: [OH] + [CH2]CC#CCCc1ccccc1; 409.4
C-C: [CH2]O + [CH2]C#CCCc1ccccc1; 328.3
C-C: [CH2]CO + [C]#CCCc1ccccc1; 534.6
C-C: [C]#CCCO + [CH2]Cc1ccccc1; 531.0
C-C: [CH2]C#CCCO + [CH2]c1ccccc1; 286.9
C-C: [CH2]CC#CCCO + [c]1ccccc1; 441.9
O-H: [O]CCC#CCCc1ccccc1 + [H]; 449.1
C-H: O[CH]CC#CCCc1ccccc1 + [H]; 401.0
C-H: OC[CH]C#CCCc1ccccc1 + [H]; 377.9
C-H: OCCC#C[CH]Cc1ccccc1 + [H]; 371.2
C-H: OCCC#CC[CH]c1ccccc1 + [H]; 382.5
C-H: OCCC#CCCc1[c]cccc1 + [H]; 472.0
C-H: OCCC#CCCc1c[c]ccc1 + [H]; 470.9
C-H: OCCC#CCCc1cc[c]cc1 + [H]; 473.0

**OCCC#CCc1ccccc1**

C-O: [OH] + [CH2]CC#CCc1ccccc1; 404.5
C-C: [CH2]O + [CH2]C#CCc1ccccc1; 319.9
C-C: [CH2]CO + [C]#CCc1ccccc1; 527.4
C-C: [C]#CCCO + [CH2]c1ccccc1; 466.4
C-C: [CH2]C#CCCO + [c]1ccccc1; 380.2
O-H: [O]CCC#CCc1ccccc1 + [H]; 444.3
C-H: O[CH]CC#CCc1ccccc1 + [H]; 398.7
C-H: OC[CH]C#CCc1ccccc1 + [H]; 375.1
C-H: OCCC#C[CH]c1ccccc1 + [H]; 330.6
C-H: OCCC#CCc1[c]cccc1 + [H]; 472.1
C-H: OCCC#CCc1c[c]ccc1 + [H]; 471.4
C-H: OCCC#CCc1cc[c]cc1 + [H]; 472.8

**SCC#CCC1CC1**

C-S: [SH] + [CH2]C#CCC1CC1; 258.0
C-C: [CH2]S + [C]#CCC1CC1; 487.9
C-C: [C]#CCS + [CH2]C1CC1; 512.0
C-C: [CH2]C#CCS + [CH]1CC1; 365.2
S-H: [S]CC#CCC1CC1 + [H]; 366.2
C-H: S[CH]C#CCC1CC1 + [H]; 351.9
C-H: SCC#C[CH]C1CC1 + [H]; 360.1
C-H: SCC#CC[C]1CC1 + [H]; 447.5
C-H: SCC#CCC1[CH]C1 + [H]; 455.5

**SCC#CCCc1ccccc1**

C-S: [SH] + [CH2]C#CCCc1ccccc1; 261.9
C-C: [CH2]S + [C]#CCCc1ccccc1; 491.4
C-C: [C]#CCS + [CH2]Cc1ccccc1; 529.8
C-C: [CH2]C#CCS + [CH2]c1ccccc1; 281.3
C-C: [CH2]CC#CCS + [c]1ccccc1; 438.4
S-H: [S]CC#CCCc1ccccc1 + [H]; 368.2
C-H: S[CH]C#CCCc1ccccc1 + [H]; 348.4
C-H: SCC#C[CH]Cc1ccccc1 + [H]; 370.8
C-H: SCC#CC[CH]c1ccccc1 + [H]; 378.6
C-H: SCC#CCCc1[c]cccc1 + [H]; 470.0
C-H: SCC#CCCc1c[c]ccc1 + [H]; 470.8
C-H: SCC#CCCc1cc[c]cc1 + [H]; 472.1

**SCC#CCCl**

C-S: [SH] + [CH2]C#CCCl; 256.7
C-C: [CH2]S + [C]#CCCl; 491.3
C-C: [C]#CCS + [CH2]Cl; 503.0
C-Cl: [CH2]C#CCS + [Cl]; 291.1
S-H: [S]CC#CCCl + [H]; 366.7
C-H: S[CH]C#CCCl + [H]; 347.2
C-H: SCC#C[CH]Cl + [H]; 362.5

**CC#N**

C-C: [CH3] + [C]#N; 511.7
C-H: [CH2]C#N + [H]; 403.1

**CC(C)CC#N**

C-C: [CH3] + C[CH]CC#N; 377.5
C-C: C[CH]C + [CH2]C#N; 345.6
C-C: [CH2]C(C)C + [C]#N; 510.8
C-H: [CH2]C(C)CC#N + [H]; 427.5
C-H: C[C](C)CC#N + [H]; 410.0
C-H: CC(C)[CH]C#N + [H]; 392.7